Computed geometry (gas phase, Å, at the energy minimum):

CN[C@H]1CN(CSc2ncco2)[C@@](O)(CN)NC[C@@H]1C, C12H23N5O2S

Rotational constants (GHz): 0.404, 0.237, 0.162

43
C12H23N5O2S
H 6.4338 0.6470 -0.2042
C 1.3030 -2.4798 -1.8477
H -1.9800 4.6435 0.8699
H -2.3249 -3.0521 -2.0555
C 0.8805 0.5863 1.7724
N -2.2849 1.0979 0.0419
H -2.6989 -2.9752 -0.3385
H 2.0477 -1.8441 -1.3716
H -0.4359 -1.9467 -0.0656
C -0.9578 2.8742 0.9473
H -1.9966 0.3218 2.5184
C -1.3168 1.3920 1.0462
H 5.0246 -1.7553 -0.1195
H -0.1138 0.8482 -1.2091
C 5.4328 0.3854 0.0782
H 0.5219 0.8771 2.7541
H -0.2156 3.1000 1.7193
H -2.5191 3.6164 2.0156
N -0.2115 0.4669 0.8738
N 0.0894 -1.7189 -2.1110
N 3.4329 -0.4738 0.5852
H -3.8161 -2.2961 -1.5228
H -2.1767 -0.5075 -2.0796
H -3.8314 -0.2371 -0.2888
H -3.0163 1.7908 0.0937
C 3.4436 0.8068 0.7810
H 1.1366 -3.3425 -1.1891
N -2.1751 3.6720 1.0659
C -2.0654 -1.0727 -1.1487
C -2.7667 -0.2693 -0.0534
S 2.1840 1.8628 1.3457
C 0.1265 0.0659 -0.4885
H 1.7174 -2.8342 -2.7896
C -0.5661 -1.2350 -0.8999
C -2.7614 -2.4247 -1.2795
C 4.7209 -0.7557 0.1319
H -0.5076 3.0520 -0.0277
H -0.5507 -2.2948 -2.6375
H 1.4419 -0.3427 1.8291
H -2.6787 -0.8136 0.8968
H 1.2016 -0.0982 -0.5273
O 4.6211 1.4102 0.4980
O -1.7923 1.2527 2.3907

C=C(C)/C=C\[C@H](C=O)c1ccc(OC)cc1, C14H16O2

Rotational constants (GHz): 0.857, 0.278, 0.232

32
C14H16O2
H 2.6096 3.0779 3.4698
H -1.8225 0.2038 -0.5838
H -0.9029 -2.8356 -2.5677
H -2.2394 -2.5469 1.4088
C -0.9671 0.3819 -1.2410
H -0.9476 0.9535 1.4313
C 1.4761 0.9713 -0.9210
C 1.0964 1.4838 1.7857
H 1.6330 0.7819 -1.9748
C 2.3583 1.6313 1.2209
H -3.7678 -2.9735 -1.6789
H -0.1414 -0.6576 -2.9896
C -3.0575 -3.4588 -1.0086
H 2.9708 1.3669 3.8097
O 3.4668 2.0187 1.9038
C 2.5427 1.3749 -0.1404
H 0.9256 1.6774 2.8332
H -3.5838 -3.7775 -0.1118
C -0.6954 -0.8321 -2.0760
H 4.2937 2.5429 3.6544
C 3.3121 2.2627 3.2883
C -1.6385 -2.1843 0.5855
H -0.7853 -1.5635 0.8194
O -1.2274 1.6172 -3.3073
H -1.6261 2.4751 -1.5334
C 0.0306 1.0737 0.9827
H -2.6857 -4.3451 -1.5254
H 3.5294 1.5014 -0.5619
C -1.3125 1.5827 -2.1051
C 0.2013 0.8044 -0.3675
C -1.9224 -2.5328 -0.6752
C -1.1231 -2.0757 -1.8243